Bond strengths (calculated, gas phase, 298.15 K, ±3 kJ/mol)

COCC1C=CCC=C1

bond,radicals formed,bond dissociation enthalpy (kJ/mol)
C-O,[CH3] + [O]CC1C=CCC=C1,349.7
C-O,C[O] + [CH2]C1C=CCC=C1,363.2
C-C,[CH2]OC + [CH]1C=CCC=C1,259.7
C-H,[CH2]OCC1C=CCC=C1 + [H],402.6
C-H,CO[CH]C1C=CCC=C1 + [H],398.8
C-H,COC[C]1C=CCC=C1 + [H],315.0
C-H,COCC1[C]=CCC=C1 + [H],459.4
C-H,COCC1C=[C]CC=C1 + [H],458.9
C-H,COCC1C=C[CH]C=C1 + [H],317.3

COc1ccc(C2C=CC(C(=O)O)C=C2)cc1

bond,radicals formed,bond dissociation enthalpy (kJ/mol)
C-O,[CH3] + [O]c1ccc(C2C=CC(C(=O)O)C=C2)cc1,267.4
C-O,C[O] + O=C(O)C1C=CC(c2cc[c]cc2)C=C1,425.7
C-C,COc1cc[c]cc1 + O=C(O)C1C=C[CH]C=C1,335.3
C-C,COc1ccc(C2C=C[CH]C=C2)cc1 + O=[C]O,281.3
C-O,COc1ccc(C2C=CC([C]=O)C=C2)cc1 + [OH],456.1
C-H,[CH2]Oc1ccc(C2C=CC(C(=O)O)C=C2)cc1 + [H],407.8
C-H,COc1[c]cc(C2C=CC(C(=O)O)C=C2)cc1 + [H],469.7
C-H,COc1c[c]c(C2C=CC(C(=O)O)C=C2)cc1 + [H],469.9
C-H,COc1ccc([C]2C=CC(C(=O)O)C=C2)cc1 + [H],297.7
C-H,COc1ccc(C2[C]=CC(C(=O)O)C=C2)cc1 + [H],462.0
C-H,COc1ccc(C2C=[C]C(C(=O)O)C=C2)cc1 + [H],463.8
C-H,COc1ccc(C2C=C[C](C(=O)O)C=C2)cc1 + [H],292.1
O-H,COc1ccc(C2C=CC(C([O])=O)C=C2)cc1 + [H],456.7

COc1ccc(C2C=CC(C(N)=O)C=C2)cc1

bond,radicals formed,bond dissociation enthalpy (kJ/mol)
C-O,[CH3] + NC(=O)C1C=CC(c2ccc([O])cc2)C=C1,269.5
C-O,C[O] + NC(=O)C1C=CC(c2cc[c]cc2)C=C1,426.4
C-C,COc1cc[c]cc1 + NC(=O)C1C=C[CH]C=C1,333.1
C-C,COc1ccc(C2C=C[CH]C=C2)cc1 + N[C]=O,264.7
C-N,COc1ccc(C2C=CC([C]=O)C=C2)cc1 + [NH2],417.6
C-H,[CH2]Oc1ccc(C2C=CC(C(N)=O)C=C2)cc1 + [H],408.3
C-H,COc1[c]cc(C2C=CC(C(N)=O)C=C2)cc1 + [H],470.7
C-H,COc1c[c]c(C2C=CC(C(N)=O)C=C2)cc1 + [H],470.0
C-H,COc1ccc([C]2C=CC(C(N)=O)C=C2)cc1 + [H],295.2
C-H,COc1ccc(C2[C]=CC(C(N)=O)C=C2)cc1 + [H],461.7
C-H,COc1ccc(C2C=[C]C(C(N)=O)C=C2)cc1 + [H],458.8
C-H,COc1ccc(C2C=C[C](C(N)=O)C=C2)cc1 + [H],304.9
N-H,COc1ccc(C2C=CC(C([NH])=O)C=C2)cc1 + [H],472.7